# Isomers (calculated, isolated molecules, 298.15 K)

## C13H26F3NOSi (±0.013 eV)

isomer,relative enthalpy (eV)
CC(C)([C@H]1CCNC[C@H](OC(F)(F)F)C1)[Si](C)(C)C,0.000
CC(C)([C@H]1CCNC[C@@H](OC(F)(F)F)C1)[Si](C)(C)C,0.026

## C11H12BrNO (±0.03 eV)

isomer,relative enthalpy (eV)
O=C1C[C@H](Br)CN1Cc1ccccc1,0.000
O=C1C[C@H](Br)CCN1c1ccccc1,0.066
N#Cc1ccc([C@H](Br)CCCO)cc1,0.713
O=C(N[C@H](Br)C1CC1)c1ccccc1,0.801
O=C1C[C@H](c2ccccc2)CCN1Br,0.899
O=C1C[C@H](Cc2ccccc2)CN1Br,0.902
N#CCCC[C@H](Br)Oc1ccccc1,0.908
COCC[C@H](Br)c1ccc(C#N)cc1,1.097